**Binding of pairs of molecules (calculated, gas phase, best geometry found, against the relaxed molecules far apart, from a machine-learned potential, ±0.1 kcal/mol)**

pair: energy gained on contact (kcal/mol); closest contact
CNC(=O)NF with CF: 0.7; H···F 2.16 Å
P/C=C/Cl with CCl: 3.5; C···H 2.99 Å
C[C@@H](N)O with CN: 8.3; H···N 1.89 Å